Computed forces (eV/Å, ±0.009) and positions (Å), distorted molecules. Atoms in the order of the SMILES, hydrogens last

**CC(=O)C/C=C(\C1CC1)S(C)(=O)=O**

Energy above the relaxed shape: 2.38 eV

atom	Fx (eV/Å)	Fy (eV/Å)	Fz (eV/Å)	x (Å)	y (Å)	z (Å)
C1	-2.69	0.55	-2.59	-3.45	1.69	-0.60
C2	4.64	0.13	3.20	-2.19	1.27	-0.09
O3	-2.31	-2.10	-1.16	-1.29	2.08	0.23
C4	-1.06	5.21	-7.33	-1.96	-0.34	0.16
C5	1.40	-2.89	7.95	-0.82	-0.55	0.84
C6	1.68	0.11	0.47	0.43	-0.62	0.51
C7	0.69	2.70	-3.09	0.87	-0.20	-0.78
C8	-1.61	3.65	-2.39	1.98	-0.87	-1.54
C9	-0.08	1.41	0.51	0.59	-1.04	-2.07
S10	-3.18	2.28	2.83	1.71	-1.01	1.74
C11	-0.06	-1.44	-2.55	2.70	0.46	1.84
O12	2.33	-3.08	-1.77	2.51	-2.01	1.24
O13	0.51	0.56	-1.53	1.07	-1.22	3.04
H14	0.16	0.07	0.13	-3.44	2.73	-0.88
H15	0.42	0.29	1.00	-3.77	1.13	-1.52
H16	0.02	-0.23	0.32	-4.26	1.56	0.11
H17	-3.19	-1.77	1.66	-2.86	-0.69	0.41
H18	0.22	-0.51	1.22	-1.88	-0.50	-0.97
H19	0.39	0.66	-2.46	-0.99	-0.83	2.00
H20	0.35	-2.78	0.56	0.76	0.97	-0.98
H21	1.55	-2.84	1.44	2.51	-1.64	-1.18
H22	0.40	0.03	0.29	2.53	-0.19	-2.18
H23	0.53	-1.17	0.98	0.23	-0.42	-2.94
H24	-0.71	-0.53	-0.29	0.19	-2.00	-1.85
H25	-0.15	-0.24	0.47	3.10	0.67	0.83
H26	-1.03	1.89	1.08	2.04	1.21	2.09
H27	0.78	0.03	1.04	3.48	0.22	2.50

**O/C(=C\C(F)F)CBr**

Energy above the relaxed shape: 0.26 eV

atom	Fx (eV/Å)	Fy (eV/Å)	Fz (eV/Å)	x (Å)	y (Å)	z (Å)
O1	0.49	-0.79	-0.51	-0.53	1.31	-0.75
C2	0.11	3.22	-1.43	0.20	0.20	-0.35
C3	0.57	-3.24	1.73	-0.15	-0.44	0.73
C4	1.10	0.84	0.79	-1.42	-0.25	1.47
F5	-0.43	-0.36	-0.92	-1.09	0.07	2.80
F6	-0.17	-0.43	0.12	-2.15	-1.37	1.50
C7	0.37	-2.29	0.01	1.50	0.05	-1.04
Br8	-0.02	0.09	0.15	1.22	-0.15	-2.98
H9	-0.25	0.05	0.43	-0.31	1.46	-1.68
H10	-0.77	1.06	-0.22	0.49	-1.30	1.05
H11	-0.57	0.44	-0.04	-1.98	0.56	1.06
H12	-0.34	0.92	-0.33	1.99	-0.90	-0.72
H13	-0.09	0.50	0.21	2.21	0.86	-0.96

**C=C[C@@H](CN)OC/C=C\C#N**

Energy above the relaxed shape: 1.76 eV

atom	Fx (eV/Å)	Fy (eV/Å)	Fz (eV/Å)	x (Å)	y (Å)	z (Å)
C1	-6.18	4.02	-5.77	0.28	1.50	-2.02
C2	5.91	-4.34	5.90	1.07	0.83	-1.37
C3	2.07	-1.93	-1.56	0.66	-0.30	-0.41
C4	0.00	1.40	-2.15	1.48	-1.64	-0.71
N5	-1.96	3.72	-1.45	1.04	-2.69	0.20
O6	-0.42	0.70	-1.38	0.91	-0.05	0.96
C7	3.33	0.61	4.29	-0.06	0.89	1.41
C8	-5.48	-0.25	-1.68	-1.20	0.17	1.87
C9	2.21	-1.63	1.19	-2.50	0.45	1.36
C10	0.11	-3.25	3.00	-2.66	1.52	0.40
N11	-0.53	2.75	-2.56	-2.87	2.33	-0.36
H12	-0.14	-0.43	0.77	0.58	2.28	-2.75
H13	1.29	0.43	0.41	-0.82	1.23	-2.12
H14	-0.61	-0.06	-0.33	2.14	1.07	-1.28
H15	-0.98	-0.24	0.37	-0.37	-0.51	-0.63
H16	0.26	0.43	2.19	1.28	-1.93	-1.83
H17	-1.32	-0.63	0.26	2.59	-1.33	-0.68
H18	0.34	0.34	1.94	1.19	-2.38	1.11
H19	1.87	-3.60	-0.66	1.44	-3.52	0.04
H20	-0.07	0.22	-0.41	-0.22	1.73	0.77
H21	-1.03	0.07	-2.08	0.47	1.24	2.43
H22	0.14	0.29	0.00	-1.09	-0.71	2.49
H23	1.19	1.36	-0.30	-3.37	-0.24	1.59

**CC(=O)NC(=O)/C=C/[C@@H](O)F**

Energy above the relaxed shape: 7.66 eV

atom	Fx (eV/Å)	Fy (eV/Å)	Fz (eV/Å)	x (Å)	y (Å)	z (Å)
C1	-2.92	3.88	-3.60	3.36	-0.79	-1.33
C2	-0.08	-2.70	3.07	2.05	-0.19	-2.17
O3	-0.23	0.86	0.17	1.95	-0.16	-3.36
N4	0.28	1.68	-4.82	0.81	0.01	-1.30
C5	-4.15	2.99	0.12	0.54	-0.17	0.00
O6	3.93	-2.40	2.96	1.24	-0.54	0.85
C7	0.09	-0.41	-5.56	-0.86	0.36	0.48
C8	26.33	-6.89	-7.49	-1.43	0.11	1.62
C9	-25.37	2.64	5.50	-2.44	0.38	2.08
O10	10.58	-3.84	-3.35	-3.57	0.66	0.99
F11	0.13	-0.47	1.48	-3.04	-0.73	2.65
H12	1.46	-2.17	-1.12	3.35	0.13	-0.59
H13	-0.40	-0.10	3.55	3.97	-0.85	-2.38
H14	0.79	-0.31	0.19	2.87	-1.66	-0.91
H15	0.82	-1.32	1.78	0.14	0.54	-1.94
H16	-0.04	0.44	0.86	-1.45	0.66	-0.41
H17	-3.08	1.02	-1.09	-0.44	-0.36	2.29
H18	-0.36	3.16	2.96	-2.51	1.17	2.69
H19	-7.77	3.92	4.41	-4.27	1.00	1.31